Electron affinities of radicals (computed, gas phase, 298.15 K, ±0.6 kcal/mol)

| radical | anion | electron affinity (kcal/mol) |
| --- | --- | --- |
| N#Cc1ccc([CH]C(=O)NO)cc1 | N#Cc1ccc([CH-]C(=O)NO)cc1 | 64.7 |
| N#Cc1ccc(CC(=O)[N]O)cc1 | N#Cc1ccc(CC(=O)[N-]O)cc1 | 67.6 |
| N#Cc1ccc(CC(=O)N[O])cc1 | N#Cc1ccc(CC(=O)N[O-])cc1 | 51.5 |